# Deprotonation enthalpies of C#CC1CNCCO1, calculated (isolated molecules, 298.15 K, ±0.5 kcal/mol)

| ion formed | atom | deprotonation enthalpy (kcal/mol) |
| --- | --- | --- |
| [C-]#CC1CNCCO1 | C | 369.4 |
| C#CC1C[N-]CCO1 | N | 381.0 |